**Bond strengths of CC1CCN(C(N)=O)C(=O)C1 (computed, isolated molecules, 298.15 K, ±0.5 kcal/mol)**

bond,radicals formed,bond dissociation enthalpy (kcal/mol)
N-H,CC1CCN(C([NH])=O)C(=O)C1 + [H],113.7
C-N,CC1CCN([C]=O)C(=O)C1 + [NH2],103.3
C-H,[CH2]C1CCN(C(N)=O)C(=O)C1 + [H],102.3
C-N,CC1CC[N]C(=O)C1 + N[C]=O,100.1
C-H,CC1[CH]CN(C(N)=O)C(=O)C1 + [H],99.2
C-H,C[C]1CCN(C(N)=O)C(=O)C1 + [H],96.1
C-H,CC1C[CH]N(C(N)=O)C(=O)C1 + [H],93.9
C-H,CC1[CH]C(=O)N(C(N)=O)CC1 + [H],92.6
C-C,[CH3] + NC(=O)N1CC[CH]CC1=O,87.8